Bonds broken and formed (computed, gas phase, 298.15 K, bond dissociation enthalpies in kcal/mol, from a machine-learned potential, ±0.6 kcal/mol):

COC(=O)C1CC(C(=O)OC)C(=O)O1 + N → COC(=O)C1CC(C(N)=O)C(=O)O1 + CO: ΔH -0.4 kcal/mol
  broken: C-O in COC(=O)C1CC(C(=O)OC)C(=O)O1 102.1, N-H in N 107.2
  formed: C-N in COC(=O)C1CC(C(N)=O)C(=O)O1 105.0, O-H in CO 104.7

COC(=O)C1CC(C(C)=O)OC1=O + [H][H] → CC(=O)C1CC(C=O)C(=O)O1 + CO: ΔH 10.3 kcal/mol
  broken: C-O in COC(=O)C1CC(C(C)=O)OC1=O 102.2, H-H in [H][H] 104.1
  formed: C-H in CC(=O)C1CC(C=O)C(=O)O1 91.3, O-H in CO 104.7